Computed deprotonation enthalpies (gas phase, 298.15 K, ±2 kJ/mol)

CS(=O)(=O)c1nc2ccc(N)cc2[nH]1

| ion formed | atom | deprotonation enthalpy (kJ/mol) |
| --- | --- | --- |
| CS(=O)(=O)c1nc2ccc(N)cc2[n-]1 | N | 1382.7 |
| CS(=O)(=O)c1nc2ccc([NH-])cc2[nH]1 | N | 1477.5 |
| [CH2-]S(=O)(=O)c1nc2ccc(N)cc2[nH]1 | C | 1492.5 |

CS(=O)(=O)c1nc2ccc(O)cc2[nH]1

| ion formed | atom | deprotonation enthalpy (kJ/mol) |
| --- | --- | --- |
| CS(=O)(=O)c1nc2ccc(O)cc2[n-]1 | N | 1371.3 |
| CS(=O)(=O)c1nc2ccc([O-])cc2[nH]1 | O | 1406.4 |
| [CH2-]S(=O)(=O)c1nc2ccc(O)cc2[nH]1 | C | 1484.9 |

CS(=O)(=O)c1nc2ccccc2[nH]1

| ion formed | atom | deprotonation enthalpy (kJ/mol) |
| --- | --- | --- |
| CS(=O)(=O)c1nc2ccccc2[n-]1 | N | 1371.6 |
| [CH2-]S(=O)(=O)c1nc2ccccc2[nH]1 | C | 1482.0 |

CSc1ccc2nc(-c3ccccc3)[nH]c2c1

| ion formed | atom | deprotonation enthalpy (kJ/mol) |
| --- | --- | --- |
| CSc1ccc2nc(-c3ccccc3)[n-]c2c1 | N | 1386.6 |

CSc1ccc2nc(C#N)[nH]c2c1

| ion formed | atom | deprotonation enthalpy (kJ/mol) |
| --- | --- | --- |
| CSc1ccc2nc(C#N)[n-]c2c1 | N | 1341.6 |

CSc1ccc2nc(C(=O)O)[nH]c2c1

| ion formed | atom | deprotonation enthalpy (kJ/mol) |
| --- | --- | --- |
| CSc1ccc2nc(C(=O)O)[n-]c2c1 | N | 1363.3 |
| CSc1ccc2nc(C(=O)[O-])[nH]c2c1 | O | 1382.9 |

CSc1ccc2nc(C(C)(C)C)[nH]c2c1

| ion formed | atom | deprotonation enthalpy (kJ/mol) |
| --- | --- | --- |
| CSc1ccc2nc(C(C)(C)C)[n-]c2c1 | N | 1405.5 |

CSc1ccc2nc(C(C)=O)[nH]c2c1

| ion formed | atom | deprotonation enthalpy (kJ/mol) |
| --- | --- | --- |
| CSc1ccc2nc(C(C)=O)[n-]c2c1 | N | 1396.0 |
| [CH2-]C(=O)c1nc2ccc(SC)cc2[nH]1 | C | 1463.1 |

CSc1ccc2nc(C3CC3)[nH]c2c1

| ion formed | atom | deprotonation enthalpy (kJ/mol) |
| --- | --- | --- |
| CSc1ccc2nc(C3CC3)[n-]c2c1 | N | 1406.8 |

CSc1ccc2nc(C=O)[nH]c2c1

| ion formed | atom | deprotonation enthalpy (kJ/mol) |
| --- | --- | --- |
| CSc1ccc2nc(C=O)[n-]c2c1 | N | 1383.6 |

CSc1ccc2nc(CN)[nH]c2c1

| ion formed | atom | deprotonation enthalpy (kJ/mol) |
| --- | --- | --- |
| CSc1ccc2nc(CN)[n-]c2c1 | N | 1406.0 |

CSc1ccc2nc(CO)[nH]c2c1

| ion formed | atom | deprotonation enthalpy (kJ/mol) |
| --- | --- | --- |
| CSc1ccc2nc(CO)[n-]c2c1 | N | 1381.7 |
| CSc1ccc2nc(C[O-])[nH]c2c1 | O | 1473.0 |